**Geometry (computed, isolated molecules, Å, at the energy minimum)**

**CP(C)[C@@H]1CCCc2nn(C(F)F)nc2C1, C10H16F2N3P**

Rotational constants (GHz): 0.864, 0.237, 0.202

32
CP(C)[C@@H]1CCCc2nn(C(F)F)nc2C1
H 4.124 -2.993 1.497
H -1.794 1.288 -2.985
C -0.701 -2.159 1.367
H -0.327 0.300 -1.222
C -1.580 -1.758 0.182
C -0.116 3.158 -1.530
H -2.760 -0.182 -0.614
H 0.575 3.516 -0.770
H 0.902 1.729 0.507
C 0.234 0.910 0.767
H 0.414 2.493 -2.214
C -1.938 -0.271 0.099
N 2.766 -1.500 1.220
H -1.097 -2.070 -0.747
C 1.082 -0.290 1.005
H -2.512 -2.320 0.254
C -2.434 1.880 -2.327
C 0.681 -1.618 1.267
F 4.723 -1.712 0.083
C 4.120 -1.933 1.263
H -0.636 -3.244 1.435
C -0.822 0.693 -0.325
H -3.349 1.327 -2.123
H -2.338 0.061 1.063
H -1.165 -1.805 2.291
N 2.409 -0.243 0.975
N 1.768 -2.369 1.395
H -0.467 4.026 -2.088
P -1.574 2.337 -0.766
F 4.802 -1.243 2.190
H -0.276 1.193 1.693
H -2.713 2.798 -2.844

**CC(=O)NC(=N)CCc1ccccc1, C11H14N2O**

Rotational constants (GHz): 0.940, 0.591, 0.435

28
CC(=O)NC(=N)CCc1ccccc1
H -1.394 -0.425 2.178
C 0.499 0.571 2.047
H 1.940 -1.393 -0.476
H 0.684 3.567 -1.417
N 0.050 1.309 0.934
N 1.512 0.838 2.764
O 1.700 2.877 0.788
H 1.975 1.675 2.418
H -0.528 -2.711 1.750
C -1.645 -1.193 -1.890
H -0.183 -0.909 3.370
H -2.287 -1.710 0.090
C 0.063 -1.847 1.442
C 0.731 -1.030 -2.214
H 1.581 -0.847 -2.857
C 0.934 -1.346 -0.874
C -0.559 -0.948 -2.726
C 0.066 2.798 -0.967
H 1.110 -2.082 1.631
H -0.718 -0.702 -3.766
C -0.146 -1.588 -0.026
C 0.705 2.354 0.325
C -0.335 -0.652 2.325
H -0.703 0.897 0.408
H -0.036 1.954 -1.650
H -2.652 -1.142 -2.281
H -0.928 3.200 -0.773
C -1.437 -1.513 -0.553

**Nc1ccc(COCc2cccs2)cc1, C12H13NOS**

Rotational constants (GHz): 1.258, 0.277, 0.244

28
Nc1ccc(COCc2cccs2)cc1
H 0.641 0.922 -1.381
C 1.599 0.407 -1.506
C -2.859 -0.538 -1.205
H 2.070 0.772 -2.417
S 4.056 0.124 -0.176
C 4.255 0.833 1.370
H -2.536 0.315 2.056
H 3.045 2.003 2.720
C 2.442 0.704 -0.306
H 0.693 -2.678 -0.955
H 5.187 0.726 1.900
O 1.402 -0.979 -1.726
H -1.326 -1.429 -2.400
C -3.219 -0.043 0.053
C 3.129 1.489 1.775
H -0.280 -0.593 1.654
H -4.792 0.503 1.211
C -1.005 -0.587 0.849
H 1.106 1.847 0.930
C 2.086 1.409 0.810
H -3.580 -0.515 -2.013
H 1.331 -1.565 0.263
C 0.735 -1.632 -0.652
N -4.478 0.529 0.256
H -5.189 0.189 -0.370
C -2.276 -0.073 1.079
C -0.644 -1.088 -0.397
C -1.592 -1.054 -1.421